## Geometry and vibrations, computed (gas phase, Å, at the energy minimum)

### C=C[C@H](N/C=C/Oc1ccccc1)OC, C12H15NO2

30
C12H15NO2
H -1.989 3.376 2.300
O -0.595 1.427 1.493
C 2.288 -1.142 -0.309
C 0.695 -0.519 1.434
O 1.358 -1.136 -1.394
C -3.170 1.948 -1.083
H 1.572 -2.332 1.207
H 0.287 -0.775 2.403
C 0.570 -2.306 -1.472
H -0.124 -2.374 -0.631
C -2.336 2.987 1.353
H -1.555 0.540 -0.871
H 1.186 -3.209 -1.503
H 0.578 0.902 -0.164
H -3.955 4.364 1.149
H 3.656 -2.210 -1.631
H -4.705 3.447 -1.030
H -3.492 1.537 -2.030
C -3.431 3.531 0.702
N 1.711 -1.361 0.978
H 4.836 -3.514 0.048
C -3.854 3.017 -0.523
C -1.656 1.914 0.779
H 2.687 -0.125 -0.327
C 0.262 0.582 0.819
C -2.071 1.384 -0.438
C 3.392 -2.127 -0.583
H 3.815 -2.751 1.387
C 4.042 -2.839 0.334
H 0.000 -2.235 -2.394

Frequencies (harmonic, cm-1): 28, 35, 43, 80, 97, 136, 137, 196, 207, 233, 237, 292, 346, 369, 398, 421, 464, 513, 522, 552, 580, 603, 622, 702, 703, 715, 767, 813, 838, 852, 906, 914, 937, 958, 980, 997, 997, 1011, 1016, 1033, 1044, 1099, 1114, 1126, 1163, 1172, 1186, 1190, 1220, 1243, 1276, 1310, 1320, 1332, 1335, 1353, 1359, 1394, 1451, 1474, 1491, 1500, 1515, 1520, 1530, 1638, 1650, 1690, 1738, 3005, 3049, 3066, 3140, 3153, 3175, 3183, 3190, 3195, 3198, 3204, 3208, 3213, 3246, 3591
Zero-point energy: 655 kJ/mol
Entropy at 298.15 K (vibrations below 60 cm^-1 counted as 60): 509.6 J/(mol K)
Rotational constants (GHz): 1.677, 0.248, 0.224

### CNc1nc(B(O)O)no1, C3H6BN3O3

16
C3H6BN3O3
H -0.520 -0.616 -3.300
H -0.587 1.148 -3.192
H -2.368 0.495 -1.288
C 0.530 -0.125 1.116
O 2.322 -0.380 2.895
H -2.044 0.220 -3.593
N -1.506 0.086 -1.602
H 0.538 0.069 4.466
C -0.571 -0.008 -0.638
O 0.680 -0.295 -1.015
N -0.739 0.117 0.648
O 0.126 0.104 3.600
B 1.017 -0.134 2.613
C -1.136 0.226 -2.998
H 2.837 -0.533 2.099
N 1.419 -0.375 0.188

Frequencies (harmonic, cm-1): 57, 73, 110, 123, 164, 217, 314, 322, 397, 456, 543, 546, 604, 610, 642, 734, 742, 781, 908, 992, 1007, 1031, 1061, 1097, 1161, 1194, 1263, 1378, 1440, 1456, 1460, 1500, 1504, 1529, 1542, 1687, 3043, 3123, 3161, 3657, 3834, 3856
Zero-point energy: 307 kJ/mol
Entropy at 298.15 K (vibrations below 60 cm^-1 counted as 60): 410.1 J/(mol K)
Rotational constants (GHz): 4.268, 0.694, 0.600

### NC(=O)/C=C\CCO, C5H9NO2

17
C5H9NO2
H 1.012 2.896 -0.465
H -0.387 -3.429 0.558
H 1.197 -3.467 -0.140
N 0.356 -2.964 0.074
O 1.324 -1.040 -0.576
H -0.080 2.029 1.522
H -1.798 -1.568 0.311
C 0.202 2.171 -0.591
C 0.353 -1.619 -0.104
C 0.101 1.344 0.692
H 0.890 0.586 -1.467
C -0.910 -0.949 0.293
H 1.055 0.849 0.862
O 0.408 1.380 -1.738
H -0.721 2.733 -0.750
H -1.996 0.707 0.886
C -1.006 0.342 0.633

Frequencies (harmonic, cm-1): 56, 120, 153, 194, 232, 245, 338, 397, 482, 497, 578, 591, 679, 740, 804, 848, 876, 942, 1004, 1019, 1089, 1116, 1124, 1207, 1272, 1278, 1332, 1362, 1388, 1457, 1474, 1495, 1529, 1628, 1691, 1734, 3006, 3051, 3061, 3116, 3150, 3174, 3610, 3680, 3751
Zero-point energy: 374 kJ/mol
Entropy at 298.15 K (vibrations below 60 cm^-1 counted as 60): 380.4 J/(mol K)
Rotational constants (GHz): 3.829, 1.354, 1.130

### COc1ccc([C@H](F)CS(C)(=O)=O)cc1, C10H13FO3S

28
C10H13FO3S
H 1.591 2.369 -0.120
C -1.545 -0.509 1.936
C 0.912 -2.223 0.031
H -1.731 0.021 2.867
O -0.288 2.894 -2.024
H -0.853 -1.534 -1.921
C -0.614 0.585 -1.999
H 1.466 3.969 -1.748
H 2.081 0.114 0.717
S -0.520 -1.873 2.390
O 0.741 -1.362 2.847
C -0.225 -2.774 0.879
H 1.830 -2.217 0.615
C -0.327 -0.678 -1.520
H 0.018 -3.779 1.223
H -1.028 0.129 1.225
H -1.159 -2.812 0.319
C 0.396 4.038 -1.545
H -0.022 4.881 -2.084
C 0.651 -0.862 -0.536
C 1.333 0.244 -0.053
C 1.046 1.528 -0.519
F 1.080 -3.139 -1.009
O -1.299 -2.729 3.236
H -2.477 -0.891 1.528
H -1.360 0.741 -2.765
H 0.236 4.173 -0.475
C 0.069 1.698 -1.495

Frequencies (harmonic, cm-1): 37, 49, 59, 99, 128, 149, 163, 200, 207, 238, 267, 289, 308, 318, 356, 403, 422, 467, 477, 491, 527, 564, 588, 646, 704, 738, 751, 803, 828, 834, 852, 938, 957, 973, 984, 989, 1028, 1042, 1068, 1081, 1128, 1162, 1183, 1183, 1197, 1214, 1249, 1271, 1290, 1331, 1341, 1354, 1358, 1380, 1408, 1450, 1459, 1461, 1465, 1481, 1508, 1517, 1558, 1631, 1666, 3025, 3062, 3068, 3096, 3104, 3134, 3164, 3166, 3180, 3183, 3190, 3209, 3224
Zero-point energy: 581 kJ/mol
Entropy at 298.15 K (vibrations below 60 cm^-1 counted as 60): 509.6 J/(mol K)
Rotational constants (GHz): 0.942, 0.315, 0.272

### C#Cc1c(C(F)F)ccc2ccc(C(N)=O)cc12, C14H9F2NO

27
C14H9F2NO
H -1.132 -1.887 -3.398
H 3.287 -1.464 -0.101
F 0.686 -1.900 -4.212
C -0.353 -0.629 -1.192
H 3.067 0.049 1.821
H -3.810 0.212 -2.210
C -2.820 -0.031 -1.912
H -2.603 1.601 2.247
O -0.210 3.169 3.523
C -0.026 1.452 1.899
H -2.649 2.959 3.295
C -0.116 -2.180 -3.148
C 1.738 -1.815 -1.520
C 2.052 0.284 1.532
C 0.417 -1.513 -1.919
C 1.515 -0.327 0.373
H -1.564 1.135 0.440
F -0.084 -3.532 -2.991
C 1.304 1.156 2.276
C -0.566 0.884 0.769
C -0.782 2.412 2.764
N -2.140 2.402 2.631
C 2.275 -1.236 -0.405
H 2.313 -2.509 -2.116
C -1.691 -0.312 -1.589
C 0.189 -0.018 -0.016
H 1.702 1.637 3.157

Frequencies (harmonic, cm-1): 16, 49, 50, 95, 108, 123, 139, 197, 202, 235, 270, 337, 339, 364, 371, 415, 443, 462, 496, 506, 537, 559, 574, 593, 612, 629, 658, 673, 692, 706, 731, 765, 803, 817, 828, 874, 886, 925, 971, 986, 1002, 1062, 1085, 1095, 1139, 1146, 1163, 1197, 1223, 1266, 1293, 1348, 1380, 1382, 1395, 1409, 1428, 1471, 1495, 1554, 1618, 1628, 1648, 1672, 1758, 2159, 3138, 3186, 3188, 3196, 3209, 3217, 3457, 3600, 3732
Zero-point energy: 514 kJ/mol
Entropy at 298.15 K (vibrations below 60 cm^-1 counted as 60): 521.6 J/(mol K)
Rotational constants (GHz): 0.907, 0.234, 0.193